Calculated positions (Å), relaxed molecules. Atoms in the order of the SMILES, hydrogens last

# CC(=O)N/C=C/c1cccc(C(N)=O)c1

atom x y z
C1 1.533 -3.466 -4.150
C2 0.773 -3.176 -2.883
O3 0.140 -4.020 -2.282
N4 0.873 -1.881 -2.435
C5 0.285 -1.453 -1.251
C6 0.394 -0.201 -0.789
C7 -0.193 0.299 0.454
C8 -1.012 -0.478 1.286
C9 -1.526 0.045 2.461
C10 -1.249 1.359 2.833
C11 -0.447 2.148 2.012
C12 -0.095 3.567 2.331
N13 -0.880 4.189 3.260
O14 0.851 4.127 1.812
C15 0.078 1.612 0.839
H16 1.624 -2.590 -4.791
H17 1.029 -4.263 -4.685
H18 2.535 -3.807 -3.888
H19 1.406 -1.223 -2.974
H20 -0.259 -2.238 -0.748
H21 0.972 0.520 -1.358
H22 -1.248 -1.498 1.018
H23 -2.143 -0.574 3.097
H24 -1.631 1.740 3.769
H25 -0.722 5.174 3.376
H26 -1.800 3.841 3.454
H27 0.712 2.244 0.232

# N#CC[C@@H]1C=C[C@@H](CF)C=C1

atom x y z
N1 2.984 2.606 2.095
C2 2.581 2.122 1.125
C3 2.026 1.507 -0.080
C4 0.520 1.204 0.072
C5 0.283 0.235 1.193
C6 -0.301 -0.951 1.032
C7 -0.826 -1.455 -0.278
C8 -2.306 -1.785 -0.137
F9 -2.763 -2.387 -1.300
C10 -0.605 -0.481 -1.395
C11 -0.021 0.707 -1.234
H12 2.188 2.184 -0.918
H13 2.566 0.584 -0.286
H14 0.032 2.153 0.320
H15 0.635 0.532 2.173
H16 -0.418 -1.603 1.890
H17 -0.329 -2.399 -0.524
H18 -2.472 -2.483 0.684
H19 -2.893 -0.881 0.025
H20 -0.970 -0.773 -2.371
H21 0.090 1.364 -2.089